# Calculated bonds broken and formed (gas phase, 298.15 K, bond dissociation enthalpies in kJ/mol, machine-learned potential, ±2 kJ/mol)

CP(C)c1cc(Cl)no1 + S → Sc1cc(Cl)no1 + CPC
Broken: C-P in CP(C)c1cc(Cl)no1 393.1, S-H in S 380.5
Formed: C-S in Sc1cc(Cl)no1 390.1, P-H in CPC 335.3
ΔH = 773.6 - 725.4 = 48.2 kJ/mol

CS(=O)(=O)c1cc(C(N)=O)no1 + C → CC(N)=O + CS(=O)(=O)c1ccno1
Broken: C-C in CS(=O)(=O)c1cc(C(N)=O)no1 443.4, C-H in C 438.0
Formed: C-C in CC(N)=O 366.9, C-H in CS(=O)(=O)c1ccno1 492.3
ΔH = 881.4 - 859.2 = 22.2 kJ/mol